**Electron affinities of radicals (calculated, isolated molecules, 298.15 K, ±0.03 eV)**

| radical | anion | electron affinity (eV) |
| --- | --- | --- |
| CC(C)([CH]S(N)(=O)=O)c1cccc2cc(C(=O)O)ccc12 | CC(C)([CH-]S(N)(=O)=O)c1cccc2cc(C(=O)O)ccc12 | 2.267 |
| CC(C)(CS([NH])(=O)=O)c1cccc2cc(C(=O)O)ccc12 | CC(C)(CS([NH-])(=O)=O)c1cccc2cc(C(=O)O)ccc12 | 3.558 |
| CC(C)(CS(N)(=O)=O)c1cccc2cc(C([O])=O)ccc12 | CC(C)(CS(N)(=O)=O)c1cccc2cc(C(=O)[O-])ccc12 | 3.994 |